Calculated binding of pairs of molecules (isolated molecules, best geometry found, against the relaxed molecules far apart, ±0.4 kJ/mol)

| pair | energy gained on contact (kJ/mol) | closest contact |
| --- | --- | --- |
| CS[C@@H](C)C=O with benzene (c1ccccc1) | 20 | H···C 2.73 Å |
| [C-]#[N+]CN with fluoroform (FC(F)F) | 18 | C···H 2.57 Å |
| NCC(O)O with furan (c1ccoc1) | 17 | H···C 2.43 Å |
| O=C1CCCO1 with acetaldehyde (CC=O) | 30 | H···O 2.58 Å |
| hydrogen chloride (Cl) with isobutane (CC(C)C) | 7 | H···H 2.25 Å |
| CN1CC1 with chlorobenzene (Clc1ccccc1) | 16 | N···H 2.34 Å |
| CNC(N)=S with methylamine (CN) | 43 | H···N 1.90 Å |
| C1=CNC=CC1 with hydrogen bromide (Br) | 20 | C···H 2.28 Å |
| O=C(O)C#[N+][O-] with chloroform (ClC(Cl)Cl) | 20 | O···H 2.33 Å |
| C=C[C@@H](O)OC with methanol (CO) | 35 | H···O 1.89 Å |
| O=C1C[C@@H]([SiH3])N1 with methanol (CO) | 42 | O···H 1.92 Å |
| [SiH3]/C=C/CS with fluorobenzene (Fc1ccccc1) | 19 | H···H 2.73 Å |